Calculated bond lengths and angles of COC(=O)C[C@H](C#N)C(=O)O (isolated molecules, atoms numbered as in the SMILES, hydrogens last)

bond: length (Å)
C1-O2: 1.435
O2-C3: 1.333
C3=O4: 1.205
C3-C5: 1.507
C5-C6: 1.522
C6-C7: 1.465
C7#N8: 1.156
C6-C9: 1.525
C9=O10: 1.199
C9-O11: 1.337
C1-H12: 1.086
C1-H13: 1.086
C1-H14: 1.083
C5-H15: 1.087
C5-H16: 1.089
C6-H17: 1.090
O11-H18: 0.966

angle: value (degrees)
C1-O2-C3: 114.4
O2-C3-O4: 124.4
O2-C3-C5: 111.3
O4-C3-C5: 124.3
C3-C5-C6: 109.8
C5-C6-C7: 111.1
C5-C6-C9: 110.6
C7-C6-C9: 109.3
C6-C7-N8: 178.7
C6-C9-O10: 124.3
C6-C9-O11: 111.0
O10-C9-O11: 124.7